## Computed enthalpies of isomers (gas phase, 298.15 K)

### C14H21N (±1 kJ/mol)

isomer	enthalpy above the lowest of these (kJ/mol)
CC(C)[C@@H]1CCC[C@@H](c2ccccc2)N1	9
CC(C)[C@@H]1CCC[C@H](c2ccccc2)N1	0

### C7H13FN2O2 (±2 kJ/mol)

isomer	enthalpy above the lowest of these (kJ/mol)
C[C@@H](C[N+](=O)[O-])[C@]1(F)CCNC1	308
CN(C)[C@@H](CF)C(=O)NCC=O	102
CC(=O)NC[C@@]1(C)N[C@@H](F)CO1	0

### C15H20FN3O3S (±1.4 kJ/mol)

isomer	enthalpy above the lowest of these (kJ/mol)
CC(=O)NCCN(/C=C\c1ccoc1)[C@@]1(F)SCC[C@@H]1C(N)=O	9
CC(=O)NCCN(/C=C/c1ccoc1)[C@@]1(F)SCC[C@H]1C(N)=O	2
CC(=O)NCCN(/C=C\c1ccoc1)[C@@]1(F)SCC[C@H]1C(N)=O	1
CC(=O)NCCN(/C=C/c1ccoc1)[C@@]1(F)SCC[C@@H]1C(N)=O	0

### C15H18N4O2S (±1.3 kJ/mol)

isomer	enthalpy above the lowest of these (kJ/mol)
C#C[C@@H](C[C@@H](O)C=C)C(=O)[C@@H]1CCC[C@@H]1/C=N/c1nnns1	19
C#C[C@@H](C[C@@H](O)C=C)C(=O)[C@@H]1CCC[C@@H]1/C=N\c1nnns1	15
C#C[C@@H](C[C@@H](O)C=C)C(=O)[C@H]1CCC[C@@H]1/C=N/c1nnns1	0
C#C[C@@H](C[C@@H](O)C=C)C(=O)[C@H]1CCC[C@@H]1/C=N\c1nnns1	0

### C8H15NSi (±1.9 kJ/mol)

isomer	enthalpy above the lowest of these (kJ/mol)
C#CCCC(=N)[Si](C)(C)C	143
CC#CCC(=N)[Si](C)(C)C	126
CC#CC(=N)C[Si](C)(C)C	97
C/C(=C\CC#N)[Si](C)(C)C	3
C[Si](C)(C)/C=C/CCC#N	0

### C7H13N3O3 (±1 kJ/mol)

isomer	enthalpy above the lowest of these (kJ/mol)
N[C@@]1(/C=N\O)CCCC[C@@H]1[N+](=O)[O-]	10
N[C@@]1(/C=N\O)CCCC[C@H]1[N+](=O)[O-]	9
N[C@@]1(/C=N/O)CCCC[C@@H]1[N+](=O)[O-]	7
N[C@@]1(/C=N/O)CCCC[C@H]1[N+](=O)[O-]	0

### C9H18O2 (±2 kJ/mol)

isomer	enthalpy above the lowest of these (kJ/mol)
COC[C@@H](CO)CC1CCC1	155
CC(C)[C@@H](CC=O)CCCO	50
CC(=O)[C@@H](CO)CC(C)(C)C	0

### C15H28N4O4S (±1.4 kJ/mol)

isomer	enthalpy above the lowest of these (kJ/mol)
CO[C@@]12C[C@H](NCNO)N[C@@H](S)[C@@](O)(C(C)(C)C)[C@@]1(C#N)[C@@H](O)C2	70
CO[C@@]12C[C@@H](NCNO)N[C@@H](S)[C@@](O)(C(C)(C)C)[C@]1(C#N)[C@H](O)C2	41
CO[C@@]12C[C@@H](NCNO)N[C@@H](S)[C@@](O)(C(C)(C)C)[C@]1(C#N)[C@@H](O)C2	34
CO[C@@]12C[C@@H](NCNO)N[C@@H](S)[C@](O)(C(C)(C)C)[C@]1(C#N)[C@@H](O)C2	0